Calculated conformers (gas phase, atoms numbered as in the SMILES, hydrogens last, ±0.004 eV)

CC(=O)c1nccc([S@](C)=O)n1:

conformer: shape, energy above the lowest (eV)
1: C1-C2-C4-N5 12°; C7-C8-S9-C10 122°, 0.000
2: C1-C2-C4-N5 4°; C7-C8-S9-C10 122°, 0.000
3: C1-C2-C4-N5 179°; C7-C8-S9-C10 118°, 0.044
4: C1-C2-C4-N5 -174°; C7-C8-S9-C10 118°, 0.044
5: C1-C2-C4-N5 -167°; C7-C8-S9-C10 117°, 0.100

CC(=O)c1nccc([N+](=O)[O-])n1:

1: C1-C2-C4-N5 179°; C7-C8-N9-O10 180°, 0.000
2: C1-C2-C4-N5 0°; C7-C8-N9-O10 -180°, 0.024

CC(=O)c1nccc([Si](C)(C)C)n1:

1: C1-C2-C4-N5 -4°; C7-C8-Si9-C10 -122°, 0.000
2: C1-C2-C4-N5 -180°; C7-C8-Si9-C10 0°, 0.013
3: C1-C2-C4-N5 180°; C7-C8-Si9-C10 180°, 0.051

CC(C)(C)c1ccnc(-c2ccc(C#N)cc2)n1:

1: C1-C2-C5-C6 0°; N8-C9-C10-C11 180°, 0.000
2: C1-C2-C5-C6 -60°; N8-C9-C10-C11 -180°, 0.034

CC(C)(C)c1ccnc(C(F)F)n1:

1: C1-C2-C5-C6 0°; N8-C9-C10-F11 121°, 0.000
2: C1-C2-C5-C6 -123°; N8-C9-C10-F11 -65°, 0.019
3: C1-C2-C5-C6 -180°; N8-C9-C10-F11 -59°, 0.058

CC(C)(C)c1ccnc(S)n1:

1: C1-C2-C5-C6 0°; N8-C9-S10-H23 0°, 0.000
2: C1-C2-C5-C6 -180°; N8-C9-S10-H23 0°, 0.039
3: C1-C2-C5-C6 180°; N8-C9-S10-H23 -180°, 0.045